Bond lengths and angles, computed (gas phase, atoms numbered as in the SMILES, hydrogens last)

**CC(=O)NC/C=C/c1cccc(C(C)C)c1**

| bond | length (Å) |
| --- | --- |
| C1-C2 | 1.509 |
| C2=O3 | 1.219 |
| C2-N4 | 1.361 |
| N4-C5 | 1.453 |
| C5-C6 | 1.497 |
| C6=C7 | 1.337 |
| C7-C8 | 1.468 |
| C8:C9 | 1.398 |
| C9:C10 | 1.388 |
| C10:C11 | 1.390 |
| C11:C12 | 1.396 |
| C12-C13 | 1.512 |
| C13-C14 | 1.527 |
| C13-C15 | 1.528 |
| C12:C16 | 1.393 |
| C16:C8 | 1.398 |

| angle | value (degrees) |
| --- | --- |
| C1-C2-O3 | 122.1 |
| C1-C2-N4 | 115.7 |
| O3-C2-N4 | 122.3 |
| C2-N4-C5 | 120.9 |
| N4-C5-C6 | 112.3 |
| C5-C6-C7 | 123.2 |
| C6-C7-C8 | 126.7 |
| C7-C8-C9 | 118.8 |
| C7-C8-C16 | 122.6 |
| C9-C8-C16 | 118.5 |
| C8-C9-C10 | 120.5 |
| C9-C10-C11 | 120.0 |
| C10-C11-C12 | 120.6 |
| C11-C12-C13 | 120.6 |

**CC(=O)NC/C=C\c1cccc(C2CC2)c1**

| bond | length (Å) |
| --- | --- |
| C1-C2 | 1.507 |
| C2=O3 | 1.221 |
| C2-N4 | 1.358 |
| N4-C5 | 1.450 |
| C5-C6 | 1.507 |
| C6=C7 | 1.340 |
| C7-C8 | 1.477 |
| C8:C9 | 1.396 |
| C9:C10 | 1.391 |
| C10:C11 | 1.389 |
| C11:C12 | 1.398 |
| C12-C13 | 1.489 |
| C13-C14 | 1.500 |
| C14-C15 | 1.501 |
| C12:C16 | 1.392 |
| C16:C8 | 1.398 |
| C15-C13 | 1.510 |

| angle | value (degrees) |
| --- | --- |
| C1-C2-O3 | 122.4 |
| C1-C2-N4 | 114.8 |
| O3-C2-N4 | 122.7 |
| C2-N4-C5 | 122.2 |
| N4-C5-C6 | 112.1 |
| C5-C6-C7 | 126.9 |
| C6-C7-C8 | 127.1 |
| C7-C8-C9 | 119.9 |
| C7-C8-C16 | 121.1 |
| C9-C8-C16 | 119.0 |
| C8-C9-C10 | 120.1 |
| C9-C10-C11 | 120.1 |
| C10-C11-C12 | 120.8 |
| C11-C12-C13 | 119.1 |